Heats of reaction (calculated, gas phase, 298.15 K, ±0.03 eV)

{"reaction": "C#Cc1cccc(C(=O)OC)n1 + ClCl → C#Cc1ccc(Cl)c(C(=O)OC)n1 + Cl", "type": "chlorination of the aromatic ring", "reaction_enthalpy_ev": -1.028, "gibbs_energy_of_reaction_ev": -1.013}
{"reaction": "C#Cc1cccc(C(=O)OC)n1 + O → C#Cc1cccc(C(=O)O)n1 + CO", "type": "hydrolysis of the C(=O)-O bond", "reaction_enthalpy_ev": 0.068, "gibbs_energy_of_reaction_ev": 0.028}